Reaction thermochemistry (calculated, gas phase, 298.15 K, ±0.019 to 0.05 eV)

| reaction | ΔH (eV) | Gibbs energy of reaction (eV) |
| --- | --- | --- |
| O=C(O)CC=NC[N+](=O)[O-] + chlorine (ClCl) ⇌ O=C(O)CC=NC(Cl)[N+](=O)[O-] + hydrogen chloride (Cl) | -1.163 | -1.126 |
| O=C(O)CC=NC[N+](=O)[O-] ⇌ CC=NC[N+](=O)[O-] + carbon dioxide (O=C=O) | -0.388 | -0.849 |
| O=C(O)CC=NC[N+](=O)[O-] + methane (C) ⇌ acetic acid (CC(=O)O) + CC=NC[N+](=O)[O-] | 0.007 | -0.108 |
| O=C(O)CC=NC[N+](=O)[O-] + methylamine (CN) ⇌ CNC(=O)CC=NC[N+](=O)[O-] + water (O) | -0.414 | -0.358 |
| O=C(O)CC=NC[N+](=O)[O-] + hydrogen ([H][H]) ⇌ O=C(O)CCNC[N+](=O)[O-] | -1.186 | -0.797 |
| O=C(O)CC=NC[N+](=O)[O-] + chlorine (ClCl) ⇌ O=C(O)C(Cl)C=NC[N+](=O)[O-] + hydrogen chloride (Cl) | -0.981 | -0.948 |
| O=C(O)CC=NC[N+](=O)[O-] + methane (C) ⇌ CCC=NC[N+](=O)[O-] + formic acid (O=CO) | 0.325 | 0.246 |
| O=C(O)CC=NC[N+](=O)[O-] + methanol (CO) ⇌ COC(=O)CC=NC[N+](=O)[O-] + water (O) | -0.227 | -0.171 |
| CN(C)CCl + chlorine (ClCl) ⇌ CN(CCl)CCl + hydrogen chloride (Cl) | -1.282 | -1.267 |
| CN(C)CCl + chlorine (ClCl) ⇌ CN(C)C(Cl)Cl + hydrogen chloride (Cl) | -1.127 | -1.100 |
| CN(C)CCl + water (O) ⇌ CN(C)CO + hydrogen chloride (Cl) | 0.317 | 0.343 |
| CC#CC1COC(=O)C1Br + ammonia (N) ⇌ CC#CC1COC(=O)C1N + hydrogen bromide (Br) | -0.015 | 0.004 |
| CC#CC1COC(=O)C1Br + chlorine (ClCl) ⇌ CC#CC1C(Cl)OC(=O)C1Br + hydrogen chloride (Cl) | -1.248 | -1.221 |
| CC#CC1COC(=O)C1Br + hydrogen chloride (Cl) ⇌ CC#CC1COC(=O)C1Cl + hydrogen bromide (Br) | 0.110 | 0.107 |
| CC#CC1COC(=O)C1Br + methane (C) ⇌ C#CC1COC(=O)C1Br + ethane (CC) | 0.343 | 0.348 |
| CC#CC1COC(=O)C1Br + hydrogen ([H][H]) ⇌ CC=CC1COC(=O)C1Br | -1.728 | -1.314 |
| CC#CC1COC(=O)C1Br + chlorine (ClCl) ⇌ CC#CC1COC(=O)C1(Cl)Br + hydrogen chloride (Cl) | -1.047 | -1.013 |
| CC#CC1COC(=O)C1Br ⇌ CC#CC1=CC(=O)OC1 + hydrogen bromide (Br) | 0.209 | -0.264 |
| CNc1cc(N=Cc2ccc(C)cc2C)cnn1 + chlorine (ClCl) ⇌ CNc1cc(N=Cc2ccc(C)c(Cl)c2C)cnn1 + hydrogen chloride (Cl) | -1.243 | -1.199 |
| CNc1cc(N=Cc2ccc(C)cc2C)cnn1 + chlorine (ClCl) ⇌ CNc1cc(N=Cc2ccc(C)cc2C)c(Cl)nn1 + hydrogen chloride (Cl) | -1.222 | -1.194 |
| CNc1cc(N=Cc2ccc(C)cc2C)cnn1 + chlorine (ClCl) ⇌ Cc1ccc(C=Nc2cnnc(NCCl)c2)c(C)c1 + hydrogen chloride (Cl) | -1.393 | -1.344 |
| CNc1cc(N=Cc2ccc(C)cc2C)cnn1 + chlorine (ClCl) ⇌ CNc1cc(N=Cc2ccc(CCl)cc2C)cnn1 + hydrogen chloride (Cl) | -1.147 | -1.085 |
| CNc1cc(N=Cc2ccc(C)cc2C)cnn1 + nitric acid (O[N+](=O)[O-]) ⇌ CNc1cc(N=Cc2c(C)cc(C)cc2[N+](=O)[O-])cnn1 + water (O) | -1.136 | -1.050 |
| CNc1cc(N=Cc2ccc(C)cc2C)cnn1 + methane (C) ⇌ C=Nc1cnnc(NC)c1 + Cc1ccc(C)c(C)c1 | 0.480 | 0.349 |
| CNc1cc(N=Cc2ccc(C)cc2C)cnn1 + hydrogen ([H][H]) ⇌ CNc1cc(NCc2ccc(C)cc2C)cnn1 | -0.959 | -0.572 |
| CNc1cc(N=Cc2ccc(C)cc2C)cnn1 + nitric acid (O[N+](=O)[O-]) ⇌ CNc1cc(N=Cc2ccc(C)c([N+](=O)[O-])c2C)cnn1 + water (O) | -1.139 | -1.062 |
| C=CC(=O)CC1CC1 + hydroxylamine (NO) ⇌ C=CC(CC1CC1)=NO + water (O) | -0.548 | -0.462 |
| C=CC(=O)CC1CC1 + hydrogen bromide (Br) ⇌ CC(Br)C(=O)CC1CC1 | -0.735 | -0.262 |
| C=CC(=O)CC1CC1 + bromine (BrBr) ⇌ O=C(CC1CC1)C(Br)CBr | -1.168 | -0.661 |
| C=CC(=O)CC1CC1 + hydrogen bromide (Br) ⇌ O=C(CCBr)CC1CC1 | -0.712 | -0.269 |
| C=CC(=O)CC1CC1 + water (O) ⇌ C=CC(O)(O)CC1CC1 | -0.169 | 0.349 |
| C=CC(=O)CC1CC1 + water (O) ⇌ O=C(CCO)CC1CC1 | -0.455 | 0.037 |
| C=CC(=O)CC1CC1 + hydrogen ([H][H]) ⇌ CCC(=O)CC1CC1 | -1.318 | -0.963 |
| C=CC(=O)CC1CC1 + hydrogen chloride (Cl) ⇌ CC(Cl)C(=O)CC1CC1 | -0.639 | -0.166 |
| CC(=O)OC=CC1CC1C(N)=O + hydrogen bromide (Br) ⇌ CC(=O)OC(Br)CC1CC1C(N)=O | -0.661 | -0.132 |
| CC(=O)OC=CC1CC1C(N)=O + methane (C) ⇌ ethane (CC) + NC(=O)C1CC1C=COC=O | 0.504 | 0.462 |
| CC(=O)OC=CC1CC1C(N)=O + hydrogen chloride (Cl) ⇌ CC(=O)OC(Cl)CC1CC1C(N)=O | -0.658 | -0.148 |
| CC(=O)OC=CC1CC1C(N)=O + hydrogen chloride (Cl) ⇌ CC(=O)OCC(Cl)C1CC1C(N)=O | -0.636 | -0.110 |
| CC(=O)OC=CC1CC1C(N)=O + water (O) ⇌ acetic acid (CC(=O)O) + NC(=O)C1CC1C=CO | 0.047 | 0.021 |
| CC(=O)OC=CC1CC1C(N)=O + chlorine (ClCl) ⇌ NC(=O)C1CC1C=COC(=O)CCl + hydrogen chloride (Cl) | -0.989 | -0.912 |
| CC(=O)OC=CC1CC1C(N)=O + water (O) ⇌ CC(=O)OC=CC1CC1C(=O)O + ammonia (N) | 0.041 | 0.059 |
| OCc1cc2cccc(CO)c2[nH]1 ⇌ O=Cc1cc2cccc(CO)c2[nH]1 + hydrogen ([H][H]) | 0.563 | 0.204 |
| OCc1cc2cccc(CO)c2[nH]1 + methane (C) ⇌ methanol (CO) + Cc1cccc2cc(CO)[nH]c12 | 0.327 | 0.218 |
| OCc1cc2cccc(CO)c2[nH]1 + chlorine (ClCl) ⇌ OCc1cccc2cc(C(O)Cl)[nH]c12 + hydrogen chloride (Cl) | -1.410 | -1.363 |
| OCc1cc2cccc(CO)c2[nH]1 ⇌ O=Cc1cccc2cc(CO)[nH]c12 + hydrogen ([H][H]) | 0.499 | 0.139 |
| OCc1cc2cccc(CO)c2[nH]1 + chlorine (ClCl) ⇌ OCc1cc2c(Cl)ccc(CO)c2[nH]1 + hydrogen chloride (Cl) | -1.315 | -1.292 |
| OCc1cc2cccc(CO)c2[nH]1 + methane (C) ⇌ methanol (CO) + Cc1cc2cccc(CO)c2[nH]1 | 0.209 | 0.119 |
| OCc1cc2cccc(CO)c2[nH]1 + chlorine (ClCl) ⇌ OCc1cc2cccc(C(O)Cl)c2[nH]1 + hydrogen chloride (Cl) | -1.418 | -1.384 |
| OCc1cc2cccc(CO)c2[nH]1 + nitric acid (O[N+](=O)[O-]) ⇌ O=[N+]([O-])c1c(CO)[nH]c2c(CO)cccc12 + water (O) | -1.424 | -1.323 |
| CN(C)c1cccc([N+](=O)[O-])c1 + nitric acid (O[N+](=O)[O-]) ⇌ CN(C)c1cccc([N+](=O)[O-])c1[N+](=O)[O-] + water (O) | -0.689 | -0.599 |
| CN(C)c1cccc([N+](=O)[O-])c1 + nitric acid (O[N+](=O)[O-]) ⇌ CN(C)c1ccc([N+](=O)[O-])c([N+](=O)[O-])c1 + water (O) | -0.926 | -0.876 |
| CN(C)c1cccc([N+](=O)[O-])c1 + chlorine (ClCl) ⇌ CN(C)c1ccc(Cl)c([N+](=O)[O-])c1 + hydrogen chloride (Cl) | -0.960 | -0.943 |
| CN(C)c1cccc([N+](=O)[O-])c1 + chlorine (ClCl) ⇌ CN(C)c1cc(Cl)cc([N+](=O)[O-])c1 + hydrogen chloride (Cl) | -1.242 | -1.224 |
| CN(C)c1cccc([N+](=O)[O-])c1 + chlorine (ClCl) ⇌ CN(CCl)c1cccc([N+](=O)[O-])c1 + hydrogen chloride (Cl) | -1.404 | -1.364 |
| CN(C)c1cccc([N+](=O)[O-])c1 + 3 hydrogen ([H][H]) ⇌ CN(C)c1cccc(N)c1 + 2 water (O) | -4.687 | -4.546 |
| 2-methylthiothiophene (CSc1cccs1) + chlorine (ClCl) ⇌ CSc1cc(Cl)cs1 + hydrogen chloride (Cl) | -1.193 | -1.174 |
| 2-methylthiothiophene (CSc1cccs1) + nitric acid (O[N+](=O)[O-]) ⇌ CSc1ccc([N+](=O)[O-])s1 + water (O) | -1.136 | -1.078 |
| 2-methylthiothiophene (CSc1cccs1) + nitric acid (O[N+](=O)[O-]) ⇌ CSc1cc([N+](=O)[O-])cs1 + water (O) | -1.240 | -1.183 |
| 2-methylthiothiophene (CSc1cccs1) + chlorine (ClCl) ⇌ ClCSc1cccs1 + hydrogen chloride (Cl) | -1.178 | -1.143 |
| 2-methylthiothiophene (CSc1cccs1) + chlorine (ClCl) ⇌ CSc1ccc(Cl)s1 + hydrogen chloride (Cl) | -1.106 | -1.090 |
| 2-methylthiothiophene (CSc1cccs1) + hydrogen peroxide (OO) ⇌ 2-methylsulfinylthiophene (CS(=O)c1cccs1) + water (O) | -2.121 | -2.047 |
| CNc1ncncn1 + chlorine (ClCl) ⇌ CNc1ncnc(Cl)n1 + hydrogen chloride (Cl) | -1.340 | -1.312 |
| CNc1ncncn1 + chlorine (ClCl) ⇌ ClCNc1ncncn1 + hydrogen chloride (Cl) | -1.287 | -1.234 |
| CNc1ncncn1 + nitric acid (O[N+](=O)[O-]) ⇌ CNc1ncnc([N+](=O)[O-])n1 + water (O) | -1.086 | -1.033 |
| C=CCC(C)N(C)C + hydrogen bromide (Br) ⇌ CC(Br)CC(C)N(C)C | -0.914 | -0.425 |
| C=CCC(C)N(C)C + chlorine (ClCl) ⇌ C=CC(Cl)C(C)N(C)C + hydrogen chloride (Cl) | -1.297 | -1.261 |
| C=CCC(C)N(C)C + hydrogen ([H][H]) ⇌ CCCC(C)N(C)C | -1.302 | -0.912 |
| C=CCC(C)N(C)C + hydrogen chloride (Cl) ⇌ CC(CCCCl)N(C)C | -0.669 | -0.199 |
| C=CCC(C)N(C)C + water (O) ⇌ CC(CCCO)N(C)C | -0.494 | 0.057 |
| C=CCC(C)N(C)C + water (O) ⇌ CC(O)CC(C)N(C)C | -0.664 | -0.120 |
| C=CCC(C)N(C)C + hydrogen chloride (Cl) ⇌ CC(Cl)CC(C)N(C)C | -0.828 | -0.345 |
| C=CCC(C)N(C)C + hydrogen bromide (Br) ⇌ CC(CCCBr)N(C)C | -0.798 | -0.302 |
| C#CN(C(=O)c1nnccc1N(C)C)[Si](C)(C)C + nitric acid (O[N+](=O)[O-]) ⇌ C#CN(C(=O)c1nncc([N+](=O)[O-])c1N(C)C)[Si](C)(C)C + water (O) | -0.952 | -0.857 |
| C#CN(C(=O)c1nnccc1N(C)C)[Si](C)(C)C + water (O) ⇌ C#CN[Si](C)(C)C + CN(C)c1ccnnc1C(=O)O | -0.022 | -0.133 |
| C#CN(C(=O)c1nnccc1N(C)C)[Si](C)(C)C + chlorine (ClCl) ⇌ C#CN(C(=O)c1nnccc1N(C)CCl)[Si](C)(C)C + hydrogen chloride (Cl) | -1.361 | -1.320 |
| C#CN(C(=O)c1nnccc1N(C)C)[Si](C)(C)C + chlorine (ClCl) ⇌ C#CN(C(=O)c1nnccc1N(C)C)[Si](C)(C)CCl + hydrogen chloride (Cl) | -1.130 | -1.091 |
| C#CN(C(=O)c1nnccc1N(C)C)[Si](C)(C)C + methane (C) ⇌ C#CN(C=O)[Si](C)(C)C + Cc1nnccc1N(C)C | 0.178 | 0.069 |
| C#CN(C(=O)c1nnccc1N(C)C)[Si](C)(C)C + hydrogen ([H][H]) ⇌ C=CN(C(=O)c1nnccc1N(C)C)[Si](C)(C)C | -1.913 | -1.491 |
| C#CN(C(=O)c1nnccc1N(C)C)[Si](C)(C)C + nitric acid (O[N+](=O)[O-]) ⇌ C#CN(C(=O)c1nnc([N+](=O)[O-])cc1N(C)C)[Si](C)(C)C + water (O) | -1.174 | -1.106 |
| C#CN(C(=O)c1nnccc1N(C)C)[Si](C)(C)C + chlorine (ClCl) ⇌ C#CN(C(=O)c1nncc(Cl)c1N(C)C)[Si](C)(C)C + hydrogen chloride (Cl) | -1.111 | -1.067 |